Binding of pairs of molecules, calculated (gas phase, best geometry found, against the relaxed molecules far apart, ±0.1 kcal/mol)

pair,interaction energy (kcal/mol),closest contact
C=C(O)COC with acetone (CC(C)=O),-6.7,H···O 1.83 Å
C#CF with bromomethane (CBr),-2.2,H···H 2.64 Å
C=CC=N with hydrogen sulfide (S),-4.3,N···H 2.21 Å

24
C=C(O)COC and CC(C)=O, interaction energy -6.7 kcal/mol
C -0.600 0.990 -0.605
C 0.596 0.515 -0.957
O 0.950 -0.794 -0.989
C 1.769 1.369 -1.355
O 1.447 2.714 -1.598
C 0.883 2.907 -2.879
H -0.759 2.056 -0.598
H -1.413 0.329 -0.343
H 0.235 -1.336 -0.612
H 2.503 1.356 -0.549
H 2.239 0.911 -2.233
H 0.675 3.968 -2.978
H 1.585 2.603 -3.660
H -0.044 2.343 -2.998
C -2.040 -2.726 2.471
C -0.986 -2.088 1.611
C 0.026 -1.221 2.305
O -0.972 -2.264 0.407
H -2.700 -3.337 1.864
H -1.572 -3.334 3.245
H -2.614 -1.950 2.979
H -0.479 -0.351 2.726
H 0.793 -0.891 1.612
H 0.475 -1.766 3.135

9
C#CF and CBr, interaction energy -2.2 kcal/mol
C 0.655 1.752 0.121
C 1.849 1.833 0.117
F 3.123 1.923 0.114
H -0.404 1.670 0.119
C -0.892 -1.552 -0.095
Br -2.433 -0.378 -0.083
H -0.880 -2.064 -1.049
H -1.008 -2.249 0.724
H -0.010 -0.936 0.031

12
C=CC=N and S, interaction energy -4.3 kcal/mol
C 0.104 1.395 1.789
C 0.014 0.515 0.788
C -0.540 0.890 -0.507
N -0.620 0.043 -1.462
H 0.512 1.119 2.750
H -0.232 2.417 1.664
H 0.347 -0.509 0.898
H -0.878 1.924 -0.605
H -1.030 0.470 -2.289
S 0.508 -3.221 -0.705
H 0.074 -2.026 -1.148
H 1.742 -3.017 -1.173